# Effects of one substituent (calculated, gas phase, 298.15 K, ±2 kJ/mol)

## Bond dissociation enthalpy

{"substituent": "trifluoromethyl", "molecule": "CC(C)(C)c1ccncc1C(F)(F)F", "product": "CC(C)(C)c1[c]cncc1C(F)(F)F + [H]", "bond_dissociation_enthalpy_kj_per_mol": 462}
{"substituent": "isopropyl", "molecule": "CC(C)c1cnccc1C(C)(C)C", "product": "CC(C)c1cnc[c]c1C(C)(C)C + [H]", "bond_dissociation_enthalpy_kj_per_mol": 462}
{"substituent": "formyl", "molecule": "CC(C)(C)c1ccncc1C=O", "product": "CC(C)(C)c1[c]cncc1C=O + [H]", "bond_dissociation_enthalpy_kj_per_mol": 462}
{"substituent": "acetamido", "molecule": "CC(=O)Nc1cnccc1C(C)(C)C", "product": "CC(=O)Nc1cnc[c]c1C(C)(C)C + [H]", "bond_dissociation_enthalpy_kj_per_mol": 463}
{"substituent": "methylthio", "molecule": "CSc1cnccc1C(C)(C)C", "product": "CSc1cnc[c]c1C(C)(C)C + [H]", "bond_dissociation_enthalpy_kj_per_mol": 463}
{"substituent": "dimethylamino", "molecule": "CN(C)c1cnccc1C(C)(C)C", "product": "CN(C)c1cnc[c]c1C(C)(C)C + [H]", "bond_dissociation_enthalpy_kj_per_mol": 463}
{"substituent": "hydroxymethyl", "molecule": "CC(C)(C)c1ccncc1CO", "product": "CC(C)(C)c1[c]cncc1CO + [H]", "bond_dissociation_enthalpy_kj_per_mol": 464}
{"substituent": "vinyl", "molecule": "C=Cc1cnccc1C(C)(C)C", "product": "C=Cc1cnc[c]c1C(C)(C)C + [H]", "bond_dissociation_enthalpy_kj_per_mol": 464}
{"substituent": "methoxy", "molecule": "COc1cnccc1C(C)(C)C", "product": "COc1cnc[c]c1C(C)(C)C + [H]", "bond_dissociation_enthalpy_kj_per_mol": 465}
{"substituent": "methoxycarbonyl", "molecule": "COC(=O)c1cnccc1C(C)(C)C", "product": "COC(=O)c1cnc[c]c1C(C)(C)C + [H]", "bond_dissociation_enthalpy_kj_per_mol": 465}
{"substituent": "ethynyl", "molecule": "C#Cc1cnccc1C(C)(C)C", "product": "C#Cc1cnc[c]c1C(C)(C)C + [H]", "bond_dissociation_enthalpy_kj_per_mol": 467}
{"substituent": "cyano", "molecule": "CC(C)(C)c1ccncc1C#N", "product": "CC(C)(C)c1[c]cncc1C#N + [H]", "bond_dissociation_enthalpy_kj_per_mol": 469}

{"substituent": "carbamoyl", "molecule": "NC(=O)c1ccc(Cc2ccccc2)cc1", "product": "NC(=O)c1[c]cc(Cc2ccccc2)cc1 + [H]", "bond_dissociation_enthalpy_kj_per_mol": 463}
{"substituent": "dimethylamino", "molecule": "CN(C)c1ccc(Cc2ccccc2)cc1", "product": "CN(C)c1[c]cc(Cc2ccccc2)cc1 + [H]", "bond_dissociation_enthalpy_kj_per_mol": 465}
{"substituent": "cyclopropyl", "molecule": "c1ccc(Cc2ccc(C3CC3)cc2)cc1", "product": "[c]1cc(Cc2ccccc2)ccc1C1CC1 + [H]", "bond_dissociation_enthalpy_kj_per_mol": 469}
{"substituent": "aminomethyl", "molecule": "NCc1ccc(Cc2ccccc2)cc1", "product": "NCc1[c]cc(Cc2ccccc2)cc1 + [H]", "bond_dissociation_enthalpy_kj_per_mol": 469}
{"substituent": "ethyl", "molecule": "CCc1ccc(Cc2ccccc2)cc1", "product": "CCc1[c]cc(Cc2ccccc2)cc1 + [H]", "bond_dissociation_enthalpy_kj_per_mol": 470}
{"substituent": "methoxy", "molecule": "COc1ccc(Cc2ccccc2)cc1", "product": "COc1[c]cc(Cc2ccccc2)cc1 + [H]", "bond_dissociation_enthalpy_kj_per_mol": 470}
{"substituent": "methoxycarbonyl", "molecule": "COC(=O)c1ccc(Cc2ccccc2)cc1", "product": "COC(=O)c1[c]cc(Cc2ccccc2)cc1 + [H]", "bond_dissociation_enthalpy_kj_per_mol": 475}
{"substituent": "carboxy", "molecule": "O=C(O)c1ccc(Cc2ccccc2)cc1", "product": "O=C(O)c1[c]cc(Cc2ccccc2)cc1 + [H]", "bond_dissociation_enthalpy_kj_per_mol": 475}
{"substituent": "bromo", "molecule": "Brc1ccc(Cc2ccccc2)cc1", "product": "Brc1[c]cc(Cc2ccccc2)cc1 + [H]", "bond_dissociation_enthalpy_kj_per_mol": 476}
{"substituent": "methylsulfonyl", "molecule": "CS(=O)(=O)c1ccc(Cc2ccccc2)cc1", "product": "CS(=O)(=O)c1[c]cc(Cc2ccccc2)cc1 + [H]", "bond_dissociation_enthalpy_kj_per_mol": 478}
{"substituent": "cyano", "molecule": "N#Cc1ccc(Cc2ccccc2)cc1", "product": "N#Cc1[c]cc(Cc2ccccc2)cc1 + [H]", "bond_dissociation_enthalpy_kj_per_mol": 478}
{"substituent": "nitro", "molecule": "O=[N+]([O-])c1ccc(Cc2ccccc2)cc1", "product": "O=[N+]([O-])c1[c]cc(Cc2ccccc2)cc1 + [H]", "bond_dissociation_enthalpy_kj_per_mol": 482}

## Proton affinity

{"substituent": "bromo", "molecule": "OB(O)c1cc(Br)n[nH]1", "product": "OB(O)c1cc(Br)[nH+][nH]1", "proton_affinity_kj_per_mol": 894}
{"substituent": "hydroxy", "molecule": "OB(O)c1cc(O)n[nH]1", "product": "OB(O)c1cc(O)[nH+][nH]1", "proton_affinity_kj_per_mol": 909}
{"substituent": "H", "molecule": "OB(O)c1ccn[nH]1", "product": "OB(O)c1cc[nH+][nH]1", "proton_affinity_kj_per_mol": 911}
{"substituent": "isopropenyl", "molecule": "C=C(C)c1cc(B(O)O)[nH]n1", "product": "C=C(C)c1cc(B(O)O)[nH][nH+]1", "proton_affinity_kj_per_mol": 928}
{"substituent": "acetoxy", "molecule": "CC(=O)Oc1cc(B(O)O)[nH]n1", "product": "CC(=O)Oc1cc(B(O)O)[nH][nH+]1", "proton_affinity_kj_per_mol": 928}
{"substituent": "carboxymethyl", "molecule": "O=C(O)Cc1cc(B(O)O)[nH]n1", "product": "O=C(O)Cc1cc(B(O)O)[nH][nH+]1", "proton_affinity_kj_per_mol": 943}
{"substituent": "trimethylsilyl", "molecule": "C[Si](C)(C)c1cc(B(O)O)[nH]n1", "product": "C[Si](C)(C)c1cc(B(O)O)[nH][nH+]1", "proton_affinity_kj_per_mol": 947}